## Bond lengths and angles of C=C(C)C[C@H](C=O)c1ccco1, computed (isolated molecules, atoms numbered as in the SMILES, hydrogens last)

| bond | length (Å) |
| --- | --- |
| C1=C2 | 1.334 |
| C2-C3 | 1.500 |
| C2-C4 | 1.502 |
| C4-C5 | 1.532 |
| C5-C6 | 1.519 |
| C6=O7 | 1.204 |
| C5-C8 | 1.487 |
| C8:C9 | 1.357 |
| C9:C10 | 1.433 |
| C10:C11 | 1.354 |
| C11:O12 | 1.360 |
| O12:C8 | 1.363 |

| angle | value (degrees) |
| --- | --- |
| C1-C2-C3 | 122.0 |
| C1-C2-C4 | 121.2 |
| C3-C2-C4 | 116.8 |
| C2-C4-C5 | 112.7 |
| C4-C5-C6 | 111.6 |
| C4-C5-C8 | 113.1 |
| C6-C5-C8 | 109.8 |
| C5-C6-O7 | 124.2 |
| C5-C8-C9 | 133.7 |
| C5-C8-O12 | 116.2 |
| C9-C8-O12 | 110.1 |
| C8-C9-C10 | 106.4 |
| C9-C10-C11 | 106.0 |
| C10-C11-O12 | 110.7 |